Conformers, computed (gas phase, atoms numbered as in the SMILES, hydrogens last, from a machine-learned potential, ±0.1 kcal/mol)

**NCC[C@H](O[C@](N)(Oc1nnsn1)C(=O)Oc1ncn[nH]1)B(O)O**

{"conformer": "1", "shape": "H25-N1-C2-C3 73°; N1-C2-C3-C4 51°; C2-C3-C4-O5 56°; C3-C4-O5-C6 101°; C4-O5-C6-N7 178°; hydrogen bond N21-H···O15 2.10 Å; hydrogen bond O24-H···O5 2.25 Å", "relative_energy_kcal_per_mol": 0.00}
{"conformer": "2", "shape": "H25-N1-C2-C3 73°; N1-C2-C3-C4 66°; C2-C3-C4-O5 -158°; C3-C4-O5-C6 130°; C4-O5-C6-N7 -174°; hydrogen bond N21-H···O15 2.10 Å; hydrogen bond O23-H···O5 2.28 Å", "relative_energy_kcal_per_mol": 0.71}
{"conformer": "3", "shape": "H25-N1-C2-C3 -62°; N1-C2-C3-C4 176°; C2-C3-C4-O5 -170°; C3-C4-O5-C6 101°; C4-O5-C6-N7 178°; hydrogen bond N21-H···O15 2.12 Å", "relative_energy_kcal_per_mol": 7.52}
{"conformer": "4", "shape": "H25-N1-C2-C3 177°; N1-C2-C3-C4 178°; C2-C3-C4-O5 -161°; C3-C4-O5-C6 122°; C4-O5-C6-N7 56°; hydrogen bond N21-H···O15 2.10 Å", "relative_energy_kcal_per_mol": 7.93}

**NCCC1CCCC1**

{"conformer": "1", "shape": "H9-N1-C2-C3 -57°; N1-C2-C3-C4 179°; C2-C3-C4-C5 64°", "relative_energy_kcal_per_mol": 0.00}
{"conformer": "2", "shape": "H9-N1-C2-C3 69°; N1-C2-C3-C4 -63°; C2-C3-C4-C5 -60°", "relative_energy_kcal_per_mol": 0.05}

**NCC[C@H]1CCOc2cn(C(N)=O)nc2[C@H]1[C@H](O)c1ccon1**

{"conformer": "1", "shape": "H24-N1-C2-C3 -65°; N1-C2-C3-C4 173°; C2-C3-C4-C5 56°; C9-N10-C11-N12 178°; N10-C11-N12-H36 -173°; hydrogen bond O18-H···N14 2.09 Å", "relative_energy_kcal_per_mol": 0.00}
{"conformer": "2", "shape": "H24-N1-C2-C3 172°; N1-C2-C3-C4 -62°; C2-C3-C4-C5 96°; C9-N10-C11-N12 180°; N10-C11-N12-H36 14°; hydrogen bond O18-H···N23 2.07 Å", "relative_energy_kcal_per_mol": 3.94}
{"conformer": "3", "shape": "H24-N1-C2-C3 80°; N1-C2-C3-C4 99°; C2-C3-C4-C5 170°; C9-N10-C11-N12 177°; N10-C11-N12-H36 -2°; hydrogen bond O18-H···N14 2.10 Å", "relative_energy_kcal_per_mol": 5.08}
{"conformer": "4", "shape": "H24-N1-C2-C3 -57°; N1-C2-C3-C4 -60°; C2-C3-C4-C5 96°; C9-N10-C11-N12 -179°; N10-C11-N12-H36 -175°; hydrogen bond O18-H···N23 2.14 Å", "relative_energy_kcal_per_mol": 5.65}